Computed enthalpies of homolysis (gas phase, 298.15 K, some bonds left out, ±2 kJ/mol)

COC(CC(F)(F)F)(OC)[N+](=O)[O-]:

bond: radicals formed | enthalpy of homolysis (kJ/mol)
- C-O: methoxy radical (C[O]) + CO[C](CC(F)(F)F)[N+](=O)[O-] | 350
- C-C: CO[C](OC)[N+](=O)[O-] + [CH2]C(F)(F)F | 358
- C-C: [CH2]C(OC)(OC)[N+](=O)[O-] + F[C](F)F | 411
- C-F: COC(C[C](F)F)(OC)[N+](=O)[O-] + fluorine atom ([F]) | 527
- C-H: [CH2]OC(CC(F)(F)F)(OC)[N+](=O)[O-] + hydrogen atom ([H]) | 417
- C-H: COC([CH]C(F)(F)F)(OC)[N+](=O)[O-] + hydrogen atom ([H]) | 435
- C-N: CO[C](CC(F)(F)F)OC + O=[N+][O-] | 230

CC(=O)CCC(=O)C(=O)Cc1ccncc1:

- C-C: methyl radical ([CH3]) + O=[C]CCC(=O)C(=O)Cc1ccncc1 | 361
- C-C: acetyl radical (C[C]=O) + [CH2]CC(=O)C(=O)Cc1ccncc1 | 358
- C-C: [CH2]C(C)=O + [CH2]C(=O)C(=O)Cc1ccncc1 | 332
- C-C: [CH2]CC(C)=O + O=[C]C(=O)Cc1ccncc1 | 362
- C-C: CC(=O)CC[C]=O + O=[C]Cc1ccncc1 | 317
- C-C: CC(=O)CCC(=O)[C]=O + [CH2]c1ccncc1 | 305
- C-C: [CH2]C(=O)C(=O)CCC(C)=O + [c]1ccncc1 | 399
- C-H: [CH2]C(=O)CCC(=O)C(=O)Cc1ccncc1 + hydrogen atom ([H]) | 403
- C-H: CC(=O)[CH]CC(=O)C(=O)Cc1ccncc1 + hydrogen atom ([H]) | 385
- C-H: CC(=O)C[CH]C(=O)C(=O)Cc1ccncc1 + hydrogen atom ([H]) | 389
- C-H: CC(=O)CCC(=O)C(=O)[CH]c1ccncc1 + hydrogen atom ([H]) | 353
- C-H: CC(=O)CCC(=O)C(=O)Cc1[c]cncc1 + hydrogen atom ([H]) | 475
- C-H: CC(=O)CCC(=O)C(=O)Cc1c[c]ncc1 + hydrogen atom ([H]) | 450

CC(=O)CCCC(=O)O:

- C-C: methyl radical ([CH3]) + O=[C]CCCC(=O)O | 355
- C-C: acetyl radical (C[C]=O) + [CH2]CCC(=O)O | 354
- C-C: [CH2]C(C)=O + [CH2]CC(=O)O | 356
- C-C: [CH2]CC(C)=O + [CH2]C(=O)O | 364
- C-C: [CH2]CCC(C)=O + O=[C]O | 394
- C-O: CC(=O)CCC[C]=O + hydroxyl radical ([OH]) | 458
- C-H: [CH2]C(=O)CCCC(=O)O + hydrogen atom ([H]) | 403
- C-H: CC(=O)[CH]CCC(=O)O + hydrogen atom ([H]) | 386
- C-H: CC(=O)C[CH]CC(=O)O + hydrogen atom ([H]) | 419
- C-H: CC(=O)CC[CH]C(=O)O + hydrogen atom ([H]) | 394
- O-H: CC(=O)CCCC([O])=O + hydrogen atom ([H]) | 459

CCCS(=O)(=O)NCNC(C)=O:

- C-C: methyl radical ([CH3]) + [CH2]CS(=O)(=O)NCNC(C)=O | 374
- C-C: ethyl radical ([CH2]C) + [CH2]S(=O)(=O)NCNC(C)=O | 386
- C-S: [CH2]CC + CC(=O)NCN[S](=O)=O | 318
- N-S: CCC[S](=O)=O + CC(=O)NC[NH] | 325
- C-N: CCCS([NH])(=O)=O + [CH2]NC(C)=O | 364
- C-N: [CH2]NS(=O)(=O)CCC + CC([NH])=O | 402
- C-N: CCCS(=O)(=O)NC[NH] + acetyl radical (C[C]=O) | 421
- C-C: CCCS(=O)(=O)NCN[C]=O + methyl radical ([CH3]) | 378
- C-H: [CH2]CCS(=O)(=O)NCNC(C)=O + hydrogen atom ([H]) | 426
- C-H: C[CH]CS(=O)(=O)NCNC(C)=O + hydrogen atom ([H]) | 411
- C-H: CC[CH]S(=O)(=O)NCNC(C)=O + hydrogen atom ([H]) | 420
- N-H: CCCS(=O)(=O)[N]CNC(C)=O + hydrogen atom ([H]) | 443
- C-H: CCCS(=O)(=O)N[CH]NC(C)=O + hydrogen atom ([H]) | 416
- N-H: CCCS(=O)(=O)NC[N]C(C)=O + hydrogen atom ([H]) | 460
- C-H: [CH2]C(=O)NCNS(=O)(=O)CCC + hydrogen atom ([H]) | 412